## Electron affinities of radicals, calculated (isolated molecules, 298.15 K, machine-learned potential, ±1.8 kJ/mol)

radical: anion, electron affinity (kJ/mol)
- C#CCOC[O]: C#CCOC[O-], 238
- [C]#CCOCN: [C-]#CCOCN, 306
- [C]#CCOCN(C)C: [C-]#CCOCN(C)C, 307
- [C]#CCOCCl: [C-]#CCOCCl, 335
- [C]#CCOCO: [C-]#CCOCO, 338